**Reaction enthalpies from bond strengths (calculated, isolated molecules, 298.15 K, bond dissociation enthalpies in kJ/mol, from a machine-learned potential, ±2 kJ/mol)**

O=C(O)CCCCCS + hydrogen peroxide, OO -> O=C(O)CCCCO + OCS
Broken: C-C in O=C(O)CCCCCS 347.0, O-O in hydrogen peroxide, OO 209.5
Formed: C-O in O=C(O)CCCCO 401.7, C-O in OCS 372.7
ΔH = 556.5 - 774.4 = -217.9 kJ/mol

O=[N+]([O-])c1ccnnn1 + chloromethane, CCl -> Cc1cnnnc1[N+](=O)[O-] + hydrogen chloride, Cl
Broken: C-H in O=[N+]([O-])c1ccnnn1 479.0, C-Cl in chloromethane, CCl 349.7
Formed: C-C in Cc1cnnnc1[N+](=O)[O-] 446.8, H-Cl in hydrogen chloride, Cl 431.1
ΔH = 828.7 - 877.9 = -49.2 kJ/mol

CCc1cscc1O + hydrogen chloride, Cl -> Oc1cscc1CCl + methane, C
Broken: C-C in CCc1cscc1O 325.8, Cl-H in hydrogen chloride, Cl 431.1
Formed: C-Cl in Oc1cscc1CCl 304.2, C-H in methane, C 438.0
ΔH = 756.9 - 742.2 = 14.7 kJ/mol

O=NCCCl + hydrogen chloride, Cl -> O=NC(Cl)CCl + hydrogen, [H][H]
Broken: C-H in O=NCCCl 293.6, Cl-H in hydrogen chloride, Cl 431.1
Formed: C-Cl in O=NC(Cl)CCl 218.4, H-H in hydrogen, [H][H] 435.4
ΔH = 724.7 - 653.8 = 70.9 kJ/mol

CSc1c[nH]c(N)n1 + hydrogen peroxide, OO -> hydroxylamine, NO + CSc1c[nH]c(O)n1
Broken: N-C in CSc1c[nH]c(N)n1 459.5, O-O in hydrogen peroxide, OO 209.5
Formed: N-O in hydroxylamine, NO 265.9, C-O in CSc1c[nH]c(O)n1 497.8
ΔH = 669.0 - 763.7 = -94.7 kJ/mol